Bonds broken and formed (calculated, isolated molecules, 298.15 K, bond dissociation enthalpies in kJ/mol, ±2 kJ/mol):

CC(=O)OC1CCCC(N(C)C)N1 + methane (C) -> CC1CCCC(N(C)C)N1 + acetic acid (CC(=O)O)
Broken: C-O in CC(=O)OC1CCCC(N(C)C)N1 360, C-H in methane (C) 438
Formed: C-C in CC1CCCC(N(C)C)N1 350, O-H in acetic acid (CC(=O)O) 457
ΔH = 798 - 807 = -9 kJ/mol

CC(=O)OC1CCCC([N+](=O)[O-])N1 + water (O) -> methanol (CO) + O=COC1CCCC([N+](=O)[O-])N1
Broken: C-C in CC(=O)OC1CCCC([N+](=O)[O-])N1 391, O-H in water (O) 496
Formed: C-O in methanol (CO) 384, C-H in O=COC1CCCC([N+](=O)[O-])N1 406
ΔH = 887 - 790 = 97 kJ/mol

CC(C)(C)C1CCCC(Br)N1 + hydrogen fluoride (F) -> FC1CCCC(Br)N1 + isobutane (CC(C)C)
Broken: C-C in CC(C)(C)C1CCCC(Br)N1 336, F-H in hydrogen fluoride (F) 570
Formed: C-F in FC1CCCC(Br)N1 468, C-H in isobutane (CC(C)C) 405
ΔH = 906 - 873 = 33 kJ/mol